A relaxed molecule: calculated positions (Å); atoms in the order of the SMILES, hydrogens last

atom x y z
N1 2.129 1.341 -0.632
C2 0.996 1.109 -0.641
C3 -0.412 0.725 -0.584
C4 -0.681 -0.512 0.265
N5 0.389 -1.074 0.832
S6 -2.215 -1.069 0.432
H7 -0.779 0.533 -1.590
H8 -0.999 1.547 -0.180
H9 0.253 -1.893 1.396
H10 1.318 -0.707 0.702

SMILES: N#CCC(N)=S